**Calculated geometry (isolated molecules, Å, at the energy minimum)**

**Cc1c(NO)cc2cnccc2c1C[C@@]12CCC[C@@H]1CCS2, C18H22N2OS**

Rotational constants (GHz): 0.393, 0.198, 0.151

44
Cc1c(NO)cc2cnccc2c1C[C@@]12CCC[C@@H]1CCS2 C18H22N2OS
C 0.8882 1.9480 0.2190
C 0.4819 4.1842 1.0864
C 0.5271 0.8608 -0.6426
C 0.8846 -4.1204 -0.0771
H -0.3655 -0.9231 -2.4619
H 3.1504 3.0479 2.5074
H -1.6193 4.1367 -0.6033
H -1.9208 -1.7550 1.7303
C 2.2884 3.0424 1.8545
H 0.6819 -2.9384 2.7418
N 1.5280 4.1683 1.8775
O -2.9963 3.5544 -2.4248
C 0.0444 -2.0701 2.5721
H -3.8905 3.4756 -2.0846
H -0.0079 -3.0723 -1.7177
H 1.3168 -4.8544 -0.7534
C 2.0180 1.9486 1.0743
H -0.8778 0.3752 -3.5186
C 0.8456 -0.9813 1.8704
C -0.2731 -3.3521 -0.6959
C -0.4670 -2.1067 0.1598
H 1.3550 -0.8794 -1.5963
C -1.0588 -2.4000 1.5600
C -1.0252 3.2360 -0.6113
H -2.2684 1.9308 -3.2201
H 0.2928 -0.0388 1.9038
H -2.0136 -0.3114 -2.3650
C -0.9698 -0.0260 -2.5054
H -1.1017 -1.3865 -0.3546
H -0.3498 -1.7491 3.5346
C 0.1027 3.1213 0.2274
H 0.5832 -4.6240 0.8413
C 0.9223 -1.4656 0.4183
H 2.6785 1.0973 1.1289
H 2.3963 -0.1516 -0.4279
H -1.4068 -3.4300 1.6439
H -0.1261 5.0831 1.0960
S 2.1323 -2.8556 0.2873
C -0.5565 1.0080 -1.4919
H 1.8278 -0.8125 2.3097
C 1.3527 -0.4039 -0.6178
H -1.1817 -3.9555 -0.7376
N -2.4860 2.2377 -2.2808
C -1.3361 2.2074 -1.4559

**CCc1c(SCc2cccc(Br)c2)cccc1S(C)(=O)=O, C16H17BrO2S2**

Rotational constants (GHz): 0.246, 0.214, 0.156

38
CCc1c(SCc2cccc(Br)c2)cccc1S(C)(=O)=O C16H17BrO2S2
S 0.2993 -1.2127 -2.6679
H -3.7494 -2.0042 0.8408
C -2.0258 -0.2591 -1.5065
C -2.5453 1.1118 0.3994
C -2.6729 -1.3284 -0.8853
H -0.2262 0.0164 2.5747
C 1.2161 -0.2432 -0.2272
H 2.5348 2.7970 0.5952
O 2.5552 -0.6105 2.5966
C 2.1207 2.0285 -0.0402
C -3.1869 0.0545 1.0266
H 2.2568 3.1644 -1.8556
C 0.8589 -1.5863 0.3532
C -3.2478 -1.1718 0.3682
C 1.4331 1.2086 -2.1790
H -3.6360 0.1876 1.9996
C 0.4031 0.8122 2.9640
C 1.7620 0.8095 0.5291
H 1.6851 -3.5777 0.5187
C 1.0496 -0.0036 -1.6037
O 2.7483 1.8582 2.6923
H 1.3084 1.3397 -3.2455
C 1.9699 -2.6081 0.1130
H -0.0612 -1.9275 -0.1181
H 0.5267 0.7124 4.0405
H 0.6811 -1.5133 1.4213
H -0.0047 1.7868 2.7105
H 2.1598 -2.7283 -0.9535
C -1.3479 -0.4345 -2.8301
H -1.9057 -1.1118 -3.4761
H -1.4630 1.8110 -1.3159
C -1.9639 0.9710 -0.8541
H -2.7139 -2.2877 -1.3843
C 1.9632 2.2279 -1.4040
H 2.8877 -2.2875 0.6011
Br -2.4630 2.7930 1.2606
S 2.0295 0.6864 2.2846
H -1.2359 0.5193 -3.3431

**C[Si](C)(C)C=C=CCc1ccccc1, C13H18Si**

Rotational constants (GHz): 0.882, 0.436, 0.364

32
C[Si](C)(C)C=C=CCc1ccccc1 C13H18Si
H -2.6371 2.1276 -0.2422
C -2.0215 1.4045 0.2955
H 1.5804 2.5803 -1.0268
H 1.7312 1.0322 1.7793
H 0.7005 4.0749 1.5567
C 1.1275 -1.6563 -2.6062
C 0.5553 2.2247 -1.1423
C 0.1715 -2.3569 -0.0682
H -0.8033 3.6256 2.3591
C -0.3408 -2.6723 1.3085
H 0.5898 1.2611 -1.6534
C -0.7124 -2.0730 -1.1073
H -1.7788 -2.1273 -0.9265
H -2.0142 0.4744 -0.2740
C 1.5416 -2.2854 -0.3169
H -2.4943 1.2060 1.2578
H 0.0264 2.9336 -1.7820
C -0.3119 3.7046 1.3887
H -0.9404 -1.5104 -3.1653
C 0.6896 0.8338 1.5345
C 2.0185 -1.9394 -1.5760
H 1.4971 -1.3887 -3.5860
H 2.2370 -2.4964 0.4854
H -1.3521 -3.0777 1.2398
C -0.3672 -1.4605 2.2181
C 0.1823 -0.3115 1.9115
H -0.8464 4.4521 0.8001
H 3.0839 -1.8909 -1.7532
C -0.2408 -1.7248 -2.3691
H 0.2762 -3.4488 1.7681
Si -0.2890 2.0540 0.5140
H -0.8588 -1.5691 3.1782

**CC(=O)N/C=C(/C)CO, C6H11NO2**

Rotational constants (GHz): 2.702, 0.924, 0.708

20
CC(=O)N/C=C(/C)CO C6H11NO2
H 2.2432 2.1783 -1.5834
H 0.5905 1.2027 1.2924
O -0.4620 -0.1457 2.9609
O 0.1888 -1.1025 -1.9442
C -0.7341 -0.8546 2.0110
N -0.4201 -0.5148 0.7221
C 0.5672 1.0644 -0.8238
H -1.8270 -2.5649 1.2299
H 0.7132 3.0339 -1.6692
H -0.9290 0.5345 -2.2720
C 0.1187 0.3202 -2.0548
H -0.7054 -2.9042 2.5578
H -0.6217 -1.1509 -0.0320
H 1.1077 -1.3333 -1.7886
H -2.2229 -2.0811 2.8954
C 1.3031 2.3501 -1.0551
H 1.5250 2.8505 -0.1151
C 0.2871 0.6467 0.4174
H 0.7022 0.6565 -2.9154
C -1.4245 -2.1859 2.1667